**Heats of reaction, computed (gas phase, 298.15 K, machine-learned potential, ±0.5 kcal/mol)**

reaction: reaction enthalpy (kcal/mol) | Gibbs energy of reaction (kcal/mol) | log10 K
- methylsulfonylcyclopropane (CS(=O)(=O)C1CC1) + chlorine (ClCl) -> CS(=O)(=O)C1CC1Cl + hydrogen chloride (Cl): -26.6 | -26.3 | 19.3
- methylsulfonylcyclopropane (CS(=O)(=O)C1CC1) + hydrogen ([H][H]) -> CC(C)S(C)(=O)=O: -37.6 | -29.8 | 21.9
- methylsulfonylcyclopropane (CS(=O)(=O)C1CC1) + chlorine (ClCl) -> O=S(=O)(CCl)C1CC1 + hydrogen chloride (Cl): -23.1 | -22.7 | 16.6
- methylsulfonylcyclopropane (CS(=O)(=O)C1CC1) + hydrogen ([H][H]) -> CCCS(C)(=O)=O: -35.5 | -28.2 | 20.7
- CS(=O)(=O)C1CC1O -> CS(=O)(=O)C1CC1=O + hydrogen ([H][H]): 32.6 | 22.9 | -16.8
- CS(=O)(=O)C1CC1O -> CS(=O)(=O)C1C=C1 + water (O): 34.4 | 21.8 | -16.0
- CS(=O)(=O)C1CC1O -> CS(=O)(=O)C1=CC1 + water (O): 41.3 | 28.2 | -20.7
- CS(=O)(=O)C1CC1O + hydrogen ([H][H]) -> CC(CO)S(C)(=O)=O: -36.9 | -29.3 | 21.5